# Conformers (calculated, gas phase, atoms numbered as in the SMILES, hydrogens last, from a machine-learned potential, ±0.4 kJ/mol)

## CC(=O)[C@@]1(CN)CO[C@H]2C[C@@H](C(C)C)O[C@H]21

conformer  shape                                                                                                          energy above the lowest (kJ/mol)
1          C1-C2-C4-C5 -151°; C2-C4-C5-N6 59°; C4-C5-N6-H22 -82°; C10-C11-C12-C13 174°                                    0.0
2          C1-C2-C4-C5 68°; C2-C4-C5-N6 -172°; C4-C5-N6-H22 -59°; C10-C11-C12-C13 -62°; hydrogen bond N6-H···O8 2.27 Å    1.8
3          C1-C2-C4-C5 -163°; C2-C4-C5-N6 65°; C4-C5-N6-H22 -77°; C10-C11-C12-C13 -63°                                    2.3
4          C1-C2-C4-C5 -155°; C2-C4-C5-N6 -72°; C4-C5-N6-H22 -171°; C10-C11-C12-C13 -62°; hydrogen bond N6-H···O3 2.24 Å  3.5
5          C1-C2-C4-C5 57°; C2-C4-C5-N6 49°; C4-C5-N6-H22 179°; C10-C11-C12-C13 -176°                                     5.0

## CCN1CCN(C(C)(C)C)CC1

conformer  shape                                                                          energy above the lowest (kJ/mol)
1          C1-C2-N3-C4 -68°; C5-N6-C7-C8 -175°; C2 on N3 equatorial; C7 on N6 equatorial  0.0
2          C1-C2-N3-C4 63°; C5-N6-C7-C8 63°; C2 on N3 equatorial; C7 on N6 equatorial     5.5
3          C1-C2-N3-C4 70°; C5-N6-C7-C8 63°; C2 on N3 axial; C7 on N6 equatorial          14.6
4          C1-C2-N3-C4 -68°; C5-N6-C7-C8 63°; C2 on N3 axial; C7 on N6 equatorial         25.4
5          C1-C2-N3-C4 -172°; C5-N6-C7-C8 49°                                             32.1

## CC[C@@H](Cl)N(B(O)OC(=O)O)C(F)(F)c1nnc([N+](=O)[O-])s1

conformer  shape                                                                                                                           energy above the lowest (kJ/mol)
1          C1-C2-C3-Cl4 178°; C2-C3-N5-B6 -68°; C3-N5-B6-O7 33°; N5-B6-O7-H29 -177°; N5-B6-O8-C9 178°; hydrogen bond O7-H···O10 1.87 Å     0.0
2          C1-C2-C3-Cl4 168°; C2-C3-N5-B6 117°; C3-N5-B6-O7 -162°; N5-B6-O7-H29 -180°; N5-B6-O8-C9 -180°; hydrogen bond O7-H···O10 1.86 Å  9.1
3          C1-C2-C3-Cl4 62°; C2-C3-N5-B6 -57°; C3-N5-B6-O7 -20°; N5-B6-O7-H29 -17°; N5-B6-O8-C9 147°                                       16.6
4          C1-C2-C3-Cl4 -179°; C2-C3-N5-B6 -62°; C3-N5-B6-O7 -162°; N5-B6-O7-H29 -2°; N5-B6-O8-C9 180°; hydrogen bond O11-H···O7 1.78 Å    41.5